# Bond strengths (computed, gas phase, 298.15 K, some bonds left out, ±0.5 kcal/mol)

## CSC(O)=CC(C)=O

bond	radicals formed	bond dissociation enthalpy (kcal/mol)
C-S	[CH3] + CC(=O)C=C(O)[S]	72.4
O-H	CSC([O])=CC(C)=O + [H]	88.3
C-C	CSC(O)=C[C]=O + [CH3]	90.0
C-H	[CH2]SC(O)=CC(C)=O + [H]	95.3
C-C	[CH]=C(O)SC + C[C]=O	110.6
C-O	CS[C]=CC(C)=O + [OH]	115.2
C-H	CSC(O)=[C]C(C)=O + [H]	117.9

## CSCC(=O)C=C(O)C1CO1

bond	radicals formed	bond dissociation enthalpy (kcal/mol)
C-S	C[S] + [CH2]C(=O)C=C(O)C1CO1	67.1
C-S	[CH3] + O=C(C=C(O)C1CO1)C[S]	75.3
C-C	[CH2]SC + O=[C]C=C(O)C1CO1	81.3
C-H	CS[CH]C(=O)C=C(O)C1CO1 + [H]	84.5
C-H	[CH2]SCC(=O)C=C(O)C1CO1 + [H]	94.5
O-H	CSCC(=O)C=C([O])C1CO1 + [H]	96.5
C-H	CSCC(=O)C=C(O)[C]1CO1 + [H]	97.0
C-H	CSCC(=O)C=C(O)C1[CH]O1 + [H]	104.3
C-C	CSC[C]=O + [CH]=C(O)C1CO1	109.8
C-H	CSCC(=O)[C]=C(O)C1CO1 + [H]	118.0
C-O	CSCC(=O)C=[C]C1CO1 + [OH]	119.7

## C[Si](C)(C)C(O)=CC(=O)CN

bond	radicals formed	bond dissociation enthalpy (kcal/mol)
C-H	C[Si](C)(C)C(O)=CC(=O)[CH]N + [H]	75.0
C-N	[CH2]C(=O)C=C(O)[Si](C)(C)C + [NH2]	80.2
C-C	C[Si](C)(C)C(O)=C[C]=O + [CH2]N	80.6
C-Si	[CH3] + C[Si](C)C(O)=CC(=O)CN	94.0
O-H	C[Si](C)(C)C([O])=CC(=O)CN + [H]	97.0
N-H	C[Si](C)(C)C(O)=CC(=O)C[NH] + [H]	100.2
C-H	[CH2][Si](C)(C)C(O)=CC(=O)CN + [H]	101.3
C-C	[CH]=C(O)[Si](C)(C)C + NC[C]=O	104.0
C-O	C[Si](C)(C)[C]=CC(=O)CN + [OH]	110.1
C-H	C[Si](C)(C)C(O)=[C]C(=O)CN + [H]	114.5

## C[Si](C)(C)CC(=O)C=C(O)CF

bond	radicals formed	bond dissociation enthalpy (kcal/mol)
C-Si	C[Si](C)C + [CH2]C(=O)C=C(O)CF	88.5
C-H	C[Si](C)(C)CC(=O)C=C(O)[CH]F + [H]	89.0
C-C	[CH2][Si](C)(C)C + O=[C]C=C(O)CF	90.4
C-Si	[CH3] + C[Si](C)CC(=O)C=C(O)CF	92.6
C-H	C[Si](C)(C)[CH]C(=O)C=C(O)CF + [H]	94.9
O-H	C[Si](C)(C)CC(=O)C=C([O])CF + [H]	96.4
C-H	[CH2][Si](C)(C)CC(=O)C=C(O)CF + [H]	101.4
C-F	[CH2]C(O)=CC(=O)C[Si](C)(C)C + [F]	107.6
C-C	C[Si](C)(C)C[C]=O + [CH]=C(O)CF	109.4
C-H	C[Si](C)(C)CC(=O)[C]=C(O)CF + [H]	117.3
C-O	C[Si](C)(C)CC(=O)C=[C]CF + [OH]	121.0